Distorted molecules, computed positions (bohr) and forces (hartree/bohr, ±0.00018). Atoms in the order of the SMILES, hydrogens last

**CC(=O)OCC(=O)NCc1ccc([N+](=O)[O-])cc1**

Energy above the relaxed shape: 0.0174 hartree

30
positions, forces
C 1.578 0.131 6.801 -0.0013 -0.0284 0.0115
C 3.084 -0.867 4.605 -0.0058 0.0091 -0.0103
O 4.143 0.459 3.073 -0.0010 -0.0107 0.0057
O 2.978 -3.430 4.454 -0.0036 0.0008 -0.0074
C 4.332 -4.541 2.316 0.0207 0.0756 0.0052
C 3.077 -4.179 -0.260 0.0002 -0.0054 0.0487
O 4.307 -4.406 -2.138 0.0113 -0.0017 -0.0287
N 0.589 -3.752 -0.094 -0.0334 0.0091 0.0040
C -0.850 -3.255 -2.356 -0.0118 0.0131 -0.0122
C -1.600 -0.480 -2.666 0.0138 -0.0007 0.0205
C 0.108 1.397 -1.894 -0.0556 0.0319 -0.0274
C -0.631 3.987 -2.163 0.0261 -0.0299 0.0034
C -2.963 4.516 -3.162 -0.0010 0.0124 0.0039
N -3.692 7.189 -3.424 -0.0145 0.0017 -0.0048
O -5.821 7.661 -4.245 0.0085 -0.0056 0.0025
O -2.173 8.794 -2.800 0.0057 0.0022 0.0017
C -4.689 2.669 -3.817 0.0016 0.0168 -0.0024
C -3.983 0.212 -3.544 -0.0189 -0.0419 -0.0055
H 1.893 2.099 7.078 0.0051 0.0118 0.0000
H -0.453 -0.188 6.521 0.0062 -0.0008 -0.0025
H 2.116 -0.970 8.499 -0.0039 0.0088 -0.0076
H 4.550 -6.407 2.802 0.0057 -0.0437 0.0072
H 6.181 -3.478 2.274 -0.0171 -0.0193 -0.0060
H -0.290 -3.414 1.624 0.0179 -0.0065 -0.0203
H 0.355 -3.701 -3.965 0.0005 -0.0062 0.0020
H -2.570 -4.411 -2.455 0.0063 0.0001 0.0020
H 1.881 0.953 -1.221 0.0349 -0.0085 0.0151
H 0.717 5.458 -1.700 -0.0061 -0.0002 0.0005
H -6.482 3.255 -4.528 -0.0086 -0.0008 -0.0022
H -5.403 -1.307 -3.988 0.0182 0.0168 0.0035

Bond to hydrogen, length, relaxed length, force on H away from its neighbour:
C1–H19 2.012 2.047 0.0123
C1–H20 2.075 2.058 -0.0056
C1–H21 2.094 2.056 -0.0118
C5–H22 1.941 2.053 0.0445
C5–H23 2.133 2.052 -0.0243
N8–H24 1.959 1.899 -0.0270
C9–H25 2.059 2.059 0.0001
C9–H26 2.075 2.060 -0.0054
C11–H27 1.948 2.044 0.0389
C12–H28 2.048 2.037 -0.0040
C17–H29 2.016 2.038 0.0082
C18–H30 2.126 2.045 -0.0249

**C=C(CO/C=C/C#N)C(F)(F)F**

Energy above the relaxed shape: 0.0582 hartree

18
positions, forces
C 4.211 1.661 -1.736 -0.0667 -0.0761 0.1155
C 2.945 0.294 0.306 0.0322 0.0634 -0.0911
C 0.133 -0.157 0.465 0.0306 0.0688 -0.0330
O -0.948 0.776 -1.957 0.0026 -0.0146 0.0502
C -3.457 0.381 -1.990 0.0347 0.0705 -0.1110
C -4.982 -0.602 -0.409 -0.0008 -0.0548 0.1036
C -7.552 -0.854 -0.835 -0.0960 -0.0079 -0.0327
N -9.725 -1.090 -1.410 0.0678 0.0075 0.0221
C 4.398 -0.691 2.423 0.0212 0.0722 0.0423
F 4.183 -3.046 2.709 -0.0054 -0.0612 0.0092
F 3.467 0.459 4.692 0.0109 -0.0170 -0.0294
F 6.892 -0.097 2.391 -0.0174 -0.0038 -0.0042
H 6.115 1.880 -1.573 0.0489 0.0068 0.0004
H 3.162 2.363 -3.178 -0.0275 0.0188 -0.0402
H -0.109 -2.059 0.400 -0.0171 -0.0583 0.0125
H -0.588 0.883 2.128 -0.0052 -0.0103 -0.0108
H -4.144 1.305 -3.815 0.0029 -0.0190 0.0271
H -4.224 -1.465 1.436 -0.0159 0.0149 -0.0305

Bond to hydrogen, length, relaxed length, force on H away from its neighbour:
C1–H13 1.923 2.039 0.0492
C1–H14 1.916 2.037 0.0522
C3–H15 1.918 2.068 0.0595
C3–H16 2.090 2.066 -0.0119
C5–H17 2.158 2.042 -0.0320
C6–H18 2.173 2.036 -0.0374

**N#CCC1=C[C@H](CCO)C1**

Energy above the relaxed shape: 0.0196 hartree

21
positions, forces
N -4.295 4.892 -4.844 0.0128 0.0297 -0.0677
C -4.674 4.053 -2.927 -0.0172 -0.0317 0.0719
C -5.046 2.898 -0.420 0.0457 0.0451 0.0176
C -2.703 1.456 0.296 0.0096 -0.0232 0.0238
C -1.182 1.321 2.374 -0.0317 0.0369 -0.0002
C 0.371 -0.800 1.472 -0.0039 -0.0017 -0.0282
C 3.064 -0.255 0.882 0.0456 0.0011 0.0537
C 4.438 -2.393 -0.317 0.0102 -0.0249 -0.0428
O 4.364 -4.593 1.277 0.0029 0.0032 -0.0081
C -1.367 -0.802 -0.902 -0.0043 0.0221 -0.0134
H -5.245 4.462 1.037 -0.0028 -0.0170 -0.0193
H -6.659 1.780 -0.397 -0.0294 -0.0214 -0.0007
H -1.158 2.503 4.069 0.0032 -0.0061 -0.0034
H 0.165 -2.529 2.464 0.0014 -0.0152 0.0148
H 4.174 0.056 2.772 -0.0215 0.0002 -0.0289
H 3.390 1.422 -0.237 -0.0063 0.0062 -0.0039
H 6.446 -1.918 -0.803 -0.0153 0.0008 0.0094
H 3.542 -2.825 -2.235 0.0069 0.0016 0.0225
H 5.253 -5.955 0.431 -0.0059 0.0102 0.0044
H -0.463 -0.248 -2.662 0.0059 -0.0039 -0.0024
H -2.521 -2.425 -1.255 -0.0061 -0.0121 0.0011

Bond to hydrogen, length, relaxed length, force on H away from its neighbour:
C3–H11 2.147 2.060 -0.0252
C3–H12 1.963 2.064 0.0363
C5–H13 2.067 2.043 -0.0062
C6–H14 2.004 2.058 0.0203
C7–H15 2.214 2.065 -0.0354
C7–H16 2.042 2.065 0.0062
C8–H17 2.120 2.064 -0.0165
C8–H18 2.161 2.068 -0.0232
O9–H19 1.833 1.811 -0.0125
C10–H20 2.055 2.060 0.0036
C10–H21 2.022 2.060 0.0130

**c1ccc(Oc2ccc(-c3ccncc3)[nH]2)cc1**

Energy above the relaxed shape: 0.0251 hartree

30
positions, forces
C 1.615 9.074 -0.137 0.0013 -0.0092 0.0016
C 2.527 8.735 2.309 0.0000 0.0003 0.0002
C 3.009 6.326 3.224 -0.0025 -0.0004 -0.0067
C 2.577 4.250 1.673 -0.0146 -0.0217 -0.0443
O 3.105 1.918 2.733 0.0024 -0.0014 0.0064
C 2.591 -0.154 1.313 0.0008 0.0005 0.0007
C 4.137 -1.614 -0.164 -0.0001 0.0004 0.0003
C 2.607 -3.602 -1.117 -0.0001 0.0004 0.0001
C 0.186 -3.281 -0.202 0.0006 -0.0003 -0.0002
C -2.088 -4.767 -0.604 -0.0001 -0.0002 0.0001
C -4.504 -3.815 -0.134 0.0000 0.0001 0.0000
C -6.595 -5.343 -0.555 0.0003 0.0003 0.0002
N -6.467 -7.710 -1.412 0.0000 -0.0005 -0.0002
C -4.149 -8.610 -1.870 0.0001 0.0010 0.0003
C -1.943 -7.249 -1.495 -0.0001 -0.0002 -0.0001
N 0.208 -1.135 1.272 -0.0009 0.0004 0.0005
C 1.639 4.353 -0.915 0.0334 0.1757 0.1271
C 1.197 6.978 -1.661 0.0004 -0.0466 -0.0078
H 1.239 10.950 -0.844 -0.0004 -0.0005 -0.0010
H 2.862 10.350 3.512 0.0001 0.0000 0.0001
H 3.717 6.020 5.115 -0.0003 -0.0011 -0.0010
H 6.108 -1.272 -0.516 0.0000 0.0000 0.0000
H 3.201 -5.078 -2.382 0.0000 -0.0002 -0.0001
H -4.787 -1.895 0.508 0.0000 0.0000 0.0000
H -8.474 -4.620 -0.194 -0.0001 0.0001 0.0000
H -4.055 -10.532 -2.557 -0.0001 -0.0006 -0.0002
H -0.131 -8.119 -1.859 -0.0002 0.0001 0.0000
H -1.221 -0.500 2.347 0.0005 -0.0002 -0.0003
H 1.363 2.920 -1.967 -0.0197 -0.1004 -0.0746
H 0.493 7.220 -3.562 -0.0006 0.0044 -0.0011

Bond to hydrogen, length, relaxed length, force on H away from its neighbour:
C1–H19 2.040 2.040 0.0000
C2–H20 2.041 2.041 0.0001
C3–H21 2.042 2.042 -0.0009
C7–H22 2.031 2.031 0.0000
C8–H23 2.033 2.033 0.0002
C11–H24 2.044 2.044 0.0000
C12–H25 2.045 2.045 0.0001
C14–H26 2.043 2.043 0.0006
C15–H27 2.043 2.043 -0.0002
N16–H28 1.898 1.898 -0.0006
C17–H29 1.799 2.043 0.1266
C18–H30 2.042 2.042 0.0018

**OC/N=C/C=C\CF**

Energy above the relaxed shape: 0.0162 hartree

16
positions, forces
O -2.387 3.283 -3.249 0.0092 -0.0217 0.0196
C -4.031 1.158 -3.070 0.0421 -0.0046 0.0228
N -2.962 -0.769 -1.389 -0.0189 0.0061 -0.0069
C -0.881 -0.371 -0.266 0.0213 0.0320 -0.0191
C 0.183 -2.287 1.317 -0.0232 -0.0474 0.0218
C 2.285 -2.282 2.697 0.0157 0.0625 -0.0346
C 4.137 -0.079 2.667 -0.0576 0.0356 0.0238
F 6.455 -0.827 2.198 0.0521 -0.0223 -0.0117
H -3.057 4.413 -4.413 -0.0125 0.0212 -0.0218
H -5.786 1.722 -2.275 -0.0188 0.0022 0.0045
H -4.219 0.265 -4.864 -0.0067 -0.0061 -0.0154
H 0.281 1.364 -0.633 -0.0147 -0.0132 0.0045
H -1.024 -3.999 1.525 0.0079 0.0144 -0.0056
H 2.950 -3.772 3.747 0.0056 -0.0377 0.0233
H 4.135 0.837 4.591 -0.0017 -0.0071 -0.0156
H 3.637 1.435 1.282 0.0001 -0.0139 0.0103

Bond to hydrogen, length, relaxed length, force on H away from its neighbour:
O1–H9 1.755 1.810 0.0329
C2–H10 2.008 2.065 0.0188
C2–H11 2.013 2.065 0.0171
C4–H12 2.120 2.051 -0.0196
C5–H13 2.105 2.046 -0.0168
C6–H14 1.940 2.047 0.0435
C7–H15 2.131 2.061 -0.0171
C7–H16 2.112 2.054 -0.0167

**C#CCSC[SiH3]**

Energy above the relaxed shape: 0.1102 hartree

14
positions, forces
C -4.655 3.283 -0.812 0.1096 -0.2758 -0.0690
C -3.641 1.222 -1.339 -0.0375 0.0763 -0.0092
C -2.668 -1.041 -2.494 -0.0444 -0.0720 0.0397
S 0.645 -1.396 -2.463 0.0057 0.0054 0.0509
C 0.863 -0.724 1.043 0.0812 0.0788 -0.0475
Si 4.682 -0.661 1.742 -0.0377 0.0719 0.0271
H -5.180 4.821 -0.421 -0.0766 0.2138 0.0582
H -3.807 -2.781 -1.147 0.0379 0.0418 -0.0388
H -3.151 -1.589 -4.418 -0.0137 0.0155 -0.0005
H 0.357 -2.137 2.253 -0.0345 -0.0358 0.0266
H 0.264 1.424 1.419 0.0067 -0.0564 -0.0044
H 5.596 1.996 0.532 -0.0053 -0.0367 0.0103
H 4.916 -0.112 4.763 -0.0009 -0.0124 -0.0370
H 6.001 -2.871 0.964 0.0097 -0.0144 -0.0065

Bond to hydrogen, length, relaxed length, force on H away from its neighbour:
C1–H7 1.672 2.007 0.2344
C3–H8 2.478 2.059 -0.0679
C3–H9 2.058 2.059 -0.0004
C5–H10 1.928 2.063 0.0520
C5–H11 2.261 2.064 -0.0561
Si6–H12 3.059 2.785 -0.0375
Si6–H13 3.079 2.788 -0.0386
Si6–H14 2.689 2.787 0.0185

**N#C[C@H]1CCC=C[C@H]1c1cccs1**

Energy above the relaxed shape: 0.4024 hartree

24
positions, forces
N -4.941 -0.426 3.656 -0.1242 0.0266 0.1533
C -3.627 -0.694 2.101 0.1395 -0.0308 -0.1740
C -2.117 -1.114 -0.299 -0.2206 -0.0136 -0.0214
C -2.697 1.102 -2.118 0.0517 0.0097 0.0058
C -1.693 0.508 -4.720 -0.0233 -0.1615 -0.0041
C 0.798 -1.157 -4.760 -0.0892 0.0112 0.1176
C 1.261 -2.141 -2.507 0.1711 -0.0723 -0.0728
C 0.285 -2.052 -0.135 0.0412 0.0338 0.1117
C 1.642 0.005 1.877 -0.0193 -0.0863 -0.0661
C 1.604 -0.160 4.450 -0.1255 -0.1791 -0.0937
C 2.642 1.820 5.184 -0.0437 -0.0437 0.3925
C 3.727 3.237 3.942 0.2420 0.3060 -0.2369
S 3.357 2.322 0.606 0.0133 0.0250 0.0333
H -3.767 -2.992 -1.313 0.0492 0.0458 0.0256
H -4.686 1.486 -2.523 0.0037 0.0074 0.0251
H -1.376 2.614 -1.178 -0.0378 -0.0089 -0.0254
H -3.015 -0.989 -6.057 0.0235 0.0545 0.0374
H -0.835 1.726 -5.742 0.0220 0.1134 -0.0728
H 2.068 -1.356 -6.105 0.0470 -0.0053 -0.0716
H 3.662 -3.535 -2.347 -0.0689 0.0408 -0.0087
H 0.178 -3.791 0.856 0.0105 -0.0190 0.0079
H 0.405 -1.674 5.313 0.0194 0.0223 0.0009
H 2.997 2.137 7.463 -0.0143 -0.0071 -0.0525
H 5.476 5.193 4.370 -0.0673 -0.0689 -0.0110

Bond to hydrogen, length, relaxed length, force on H away from its neighbour:
C3–H14 2.698 2.067 -0.0716
C4–H15 2.066 2.058 -0.0071
C4–H16 2.217 2.061 -0.0394
C5–H17 2.403 2.068 -0.0677
C5–H18 1.807 2.062 0.1281
C6–H19 1.861 2.046 0.0844
C7–H20 2.781 2.048 -0.0804
C8–H21 2.004 2.064 0.0198
C10–H22 2.115 2.041 -0.0266
C11–H23 2.328 2.040 -0.0545
C12–H24 2.659 2.036 -0.0967

**C#C[C@H](C=C)S/C=C\c1ccncc1**

Energy above the relaxed shape: 0.3622 hartree

25
positions, forces
C -5.013 -0.173 5.318 -0.0242 -0.0075 -0.0744
C -5.409 -0.621 2.939 0.0122 0.0337 0.1399
C -5.643 -1.342 0.287 0.0169 0.2252 0.0706
C -5.373 -3.645 -0.027 0.0236 -0.4261 -0.1107
C -4.957 -6.238 1.376 -0.0395 0.3879 0.1123
S -2.318 0.152 -1.067 -0.0332 0.0207 -0.0254
C -0.019 -1.255 0.616 -0.0289 -0.0375 0.0096
C 2.387 -0.745 0.442 0.0713 0.0537 -0.0302
C 3.916 1.449 -0.959 -0.1578 0.0012 0.0114
C 5.759 2.713 0.486 -0.0310 -0.1602 0.0330
C 6.903 4.245 -0.920 -0.0977 0.0853 -0.1315
N 6.091 5.564 -3.167 0.0792 -0.0077 0.0750
C 3.963 4.905 -3.873 -0.0994 -0.0186 -0.0610
C 2.472 2.907 -2.910 0.0787 -0.0361 0.0423
H -4.994 0.454 7.425 0.0013 -0.0175 -0.0555
H -7.060 -0.183 -0.654 0.0044 -0.0054 -0.0079
H -5.532 -4.767 -2.106 0.0023 0.0569 0.0378
H -5.437 -5.421 3.447 0.0218 -0.0430 -0.0341
H -4.963 -7.891 1.013 0.0006 -0.2094 -0.0683
H -0.521 -2.988 1.684 -0.0028 0.0139 -0.0021
H 3.593 -1.734 1.660 0.0160 -0.0193 0.0147
H 6.842 1.211 1.643 -0.0151 0.0417 -0.0004
H 8.482 4.787 -0.668 0.2115 0.0695 0.0474
H 3.258 5.756 -5.630 -0.0005 0.0046 0.0066
H 0.986 2.175 -4.052 -0.0097 -0.0060 0.0010

Bond to hydrogen, length, relaxed length, force on H away from its neighbour:
C1–H15 2.198 2.007 -0.0582
C3–H16 2.058 2.064 -0.0025
C4–H17 2.368 2.046 -0.0603
C5–H18 2.277 2.043 -0.0510
C5–H19 1.692 2.041 0.2192
C7–H20 2.097 2.046 -0.0119
C8–H21 1.979 2.048 0.0284
C10–H22 2.183 2.043 -0.0364
C11–H23 1.688 2.045 0.2272
C13–H24 2.076 2.044 -0.0035
C14–H25 2.012 2.041 0.0088